Isomers, computed (gas phase, 298.15 K, ±0.008 eV):

**C3H8N2OS**

| isomer | enthalpy above the lowest of these (eV) |
| --- | --- |
| NC/C(CS)=N/O | 0.000 |
| NC/C(CS)=N\O | 0.030 |

**C4H6FNO3**

| isomer | enthalpy above the lowest of these (eV) |
| --- | --- |
| O=C(CCF)O/N=C\O | 0.000 |
| O=C(CCF)O/N=C/O | 0.134 |